Computed electron affinities of radicals (isolated molecules, 298.15 K, ±1.9 kJ/mol)

radical	anion	electron affinity (kJ/mol)
[O]CCOC(F)(F)F	[O-]CCOC(F)(F)F	231.1
[O]CCc1ccccc1	[O-]CCc1ccccc1	198.8
[S]CCBr	[S-]CCBr	245.1
[S]CCCCl	[S-]CCCCl	221.4
[S]CCc1ccccc1	[S-]CCc1ccccc1	207.0